**Dissociation curves of CC#CC and OC=O, C···H (computed, isolated molecules, molecules kept rigid in the shapes that they have in contact, zero with the same shapes far apart, ±0.1 kcal/mol)**

distance (Å): interaction energy (kcal/mol)
1.78: -2.7
1.98: -6.4
2.18: -7.2
2.38: -6.8
2.58: -5.9
2.88: -4.4
3.18: -3.2
3.68: -1.8
4.18: -1.1
5.18: -0.4
6.18: -0.2
8.18: -0.1